**Electron affinities of radicals (computed, isolated molecules, 298.15 K, ±0.5 kcal/mol)**

radical	anion	electron affinity (kcal/mol)
CSN1CCN(C[O])CC1	CSN1CCN(C[O-])CC1	52.0